# Calculated heats of reaction (isolated molecules, 298.15 K, ±0.6 kcal/mol)

reaction: type; ΔH (kcal/mol); Gibbs energy of reaction (kcal/mol); log10 K
- O=[N+]([O-])c1nc(Cl)c[nH]1 + chlorine, ClCl → O=[N+]([O-])c1nc(Cl)c(Cl)[nH]1 + hydrogen chloride, Cl: chlorination of the aromatic ring; -24.3; -23.9; 17.5
- O=[N+]([O-])c1nc(Cl)c[nH]1 + nitric acid, O[N+](=O)[O-] → O=[N+]([O-])c1nc(Cl)c([N+](=O)[O-])[nH]1 + water, O: nitration of the aromatic ring with nitric acid; -21.2; -20.0; 14.6
- O=[N+]([O-])c1nc(Cl)c[nH]1 + 3 hydrogen, [H][H] → Nc1nc(Cl)c[nH]1 + 2 water, O: reduction of the nitro group with hydrogen; -116.7; -113.7; 83.4
- CS(=O)C1CC1Cl + chlorine, ClCl → CS(=O)C1(Cl)CC1Cl + hydrogen chloride, Cl: chlorination of a saturated carbon; -26.0; -25.2; 18.5
- CS(=O)C1CC1Cl + water, O → CS(=O)C1CC1O + hydrogen chloride, Cl: exchange of chlorine for hydroxyl; 2.1; 3.7; -2.7
- CS(=O)C1CC1Cl + hydrogen, [H][H] → CC(CCl)S(C)=O: opening of the three-membered ring with hydrogen; -37.1; -29.5; 21.6
- CS(=O)C1CC1Cl + hydrogen, [H][H] → CS(=O)CCCCl: opening of the three-membered ring with hydrogen; -37.3; -29.4; 21.5
- CS(=O)C1CC1Cl → CS(=O)C1=CC1 + hydrogen chloride, Cl: loss of hydrogen chloride; 41.4; 29.9; -21.9
- CS(=O)C1CC1Cl + chlorine, ClCl → CS(=O)C1CC1(Cl)Cl + hydrogen chloride, Cl: chlorination of a saturated carbon; -22.5; -21.9; 16.0
- CS(=O)C1CC1Cl → CS(=O)C1C=C1 + hydrogen chloride, Cl: loss of hydrogen chloride; 38.2; 26.9; -19.7
- CS(=O)(=O)CCC(Cl)CF → CS(=O)(=O)CC=CCF + hydrogen chloride, Cl: loss of hydrogen chloride; 15.2; 3.7; -2.7
- CS(=O)(=O)CCC(Cl)CF + water, O → CS(=O)(=O)CCC(O)CF + hydrogen chloride, Cl: exchange of chlorine for hydroxyl; 2.6; 3.5; -2.6
- CS(=O)(=O)CCC(Cl)CF + methane, C → CCCS(C)(=O)=O + FCCCl: exchange of groups with methane; 5.7; 2.5; -1.8
- CS(=O)(=O)CCC(Cl)CF + methane, C → CCF + CS(=O)(=O)CCCCl: exchange of groups with methane; 3.5; 1.1; -0.8
- CS(=O)(=O)CCC(Cl)CF + chlorine, ClCl → O=S(=O)(CCl)CCC(Cl)CF + hydrogen chloride, Cl: chlorination of a saturated carbon; -22.7; -22.1; 16.2
- CS(=O)(=O)CCC(Cl)CF + chlorine, ClCl → CS(=O)(=O)CCC(Cl)C(F)Cl + hydrogen chloride, Cl: chlorination of a saturated carbon; -28.9; -28.1; 20.6
- CS(=O)(=O)CCC(Cl)CF → CS(=O)(=O)CCC=CF + hydrogen chloride, Cl: loss of hydrogen chloride; 15.1; 3.7; -2.7